## Proton affinities, calculated (isolated molecules, 298.15 K, from a machine-learned potential, ±2 kJ/mol)

### CCN1CCN(NC(C)=O)CC1

{"ion_formed": "CCN1CC[NH+](NC(C)=O)CC1", "atom": "N", "proton_affinity_kj_per_mol": 946}
{"ion_formed": "CCN1CCN(NC(C)=[OH+])CC1", "atom": "O", "proton_affinity_kj_per_mol": 933}

### COCC1CC1C=CC(C)=O

{"ion_formed": "C[OH+]CC1CC1C=CC(C)=O", "atom": "O", "proton_affinity_kj_per_mol": 920}
{"ion_formed": "COCC1CC1C=CC(C)=[OH+]", "atom": "O", "proton_affinity_kj_per_mol": 904}

### CC(=O)Nc1cc(CO)[nH]n1

{"ion_formed": "CC(=O)Nc1cc(CO)[nH][nH+]1", "atom": "N", "proton_affinity_kj_per_mol": 956}
{"ion_formed": "CC(=[OH+])Nc1cc(CO)[nH]n1", "atom": "O", "proton_affinity_kj_per_mol": 943}
{"ion_formed": "CC(=O)Nc1cc(C[OH2+])[nH]n1", "atom": "O", "proton_affinity_kj_per_mol": 780}